**Conformers (computed, gas phase, atoms numbered as in the SMILES, hydrogens last, from a machine-learned potential, ±0.1 kcal/mol)**

CS/C=N\OC(=O)CCC#N

conformer: shape, energy above the lowest (kcal/mol)
- 1: C1-S2-C3-N4 -180°; C3-N4-O5-C6 180°; N4-O5-C6-O7 0°; O5-C6-C8-C9 -180°; C6-C8-C9-C10 -180°, 0.00
- 2: C1-S2-C3-N4 178°; C3-N4-O5-C6 -170°; N4-O5-C6-O7 5°; O5-C6-C8-C9 -159°; C6-C8-C9-C10 72°, 0.83
- 3: C1-S2-C3-N4 -179°; C3-N4-O5-C6 178°; N4-O5-C6-O7 178°; O5-C6-C8-C9 -175°; C6-C8-C9-C10 73°, 0.91

O=C(Nc1ccccc1)[C@H](Cn1nccn1)OC#Cc1cnsc1

- 1: O1-C2-N3-C4 1°; C2-N3-C4-C5 -179°; O1-C2-C10-C11 -51°; C2-C10-C11-N12 174°; C10-C11-N12-N13 -65°; hydrogen bond N3-H···O17 2.05 Å, 0.00
- 2: O1-C2-N3-C4 4°; C2-N3-C4-C5 173°; O1-C2-C10-C11 -36°; C2-C10-C11-N12 174°; C10-C11-N12-N13 114°, 0.97
- 3: O1-C2-N3-C4 -3°; C2-N3-C4-C5 -174°; O1-C2-C10-C11 -66°; C2-C10-C11-N12 174°; C10-C11-N12-N13 -58°; hydrogen bond N3-H···O17 2.14 Å, 1.27
- 4: O1-C2-N3-C4 -3°; C2-N3-C4-C5 -178°; O1-C2-C10-C11 -66°; C2-C10-C11-N12 174°; C10-C11-N12-N13 116°; hydrogen bond N3-H···O17 2.14 Å, 1.38
- 5: O1-C2-N3-C4 -1°; C2-N3-C4-C5 -178°; O1-C2-C10-C11 -66°; C2-C10-C11-N12 174°; C10-C11-N12-N13 -60°; hydrogen bond N3-H···O17 2.14 Å, 1.43

OB(O)[C@H]1CCN[C@H](/C=C/Cn2cnc(S)n2)C1

- 1: H19-O1-B2-O3 1°; O1-B2-O3-H20 -1°; O1-B2-C4-C5 -153°; N7-C8-C9-C10 -13°; C9-C10-C11-N12 -120°; B2 on C4 axial; C9 on C8 equatorial, 0.00
- 2: H19-O1-B2-O3 -179°; O1-B2-O3-H20 -1°; O1-B2-C4-C5 -134°; N7-C8-C9-C10 -137°; C9-C10-C11-N12 121°; B2 on C4 equatorial; C9 on C8 axial, 0.19
- 3: H19-O1-B2-O3 179°; O1-B2-O3-H20 -179°; O1-B2-C4-C5 7°; N7-C8-C9-C10 115°; C9-C10-C11-N12 119°; B2 on C4 equatorial; C9 on C8 axial, 1.99
- 4: H19-O1-B2-O3 1°; O1-B2-O3-H20 -1°; O1-B2-C4-C5 -168°; N7-C8-C9-C10 -138°; C9-C10-C11-N12 -116°; B2 on C4 equatorial; C9 on C8 axial, 2.19
- 5: H19-O1-B2-O3 1°; O1-B2-O3-H20 0°; O1-B2-C4-C5 61°; N7-C8-C9-C10 119°; C9-C10-C11-N12 -119°; B2 on C4 equatorial; C9 on C8 axial, 2.38